**Tautomers (computed, isolated molecules, 298.15 K, ±0.018 to 0.04 eV)**

tautomer A	tautomer B	ΔH (A to B) (eV)	ΔG (A to B) (eV)
CC(C=[N+]([O-])O)OS(=O)(=O)O	CC(C[N+](=O)[O-])OS(=O)(=O)O	-0.527	-0.515
CN(C)C1=CSCC1=O	CN(C)c1cscc1O	-0.012	0.001
CC(C)(C)c1cc2c(B(O)OC(=N)O)nccc2cn1	CC(C)(C)c1cc2c(B(O)OC(N)=O)nccc2cn1	-0.965	-0.985
CCCN=C(O)OCSC	CCCNC(=O)OCSC	-0.875	-0.876
CC(C)(C=C(O)O)c1ccccc1	CC(C)(CC(=O)O)c1ccccc1	-1.012	-1.001
CS(=O)(=O)CC(O)C=S	CS(=O)(=O)CC(=O)CS	-0.543	-0.566
CS(=O)(=O)CC(O)=CS	CS(=O)(=O)CC(=O)CS	-0.228	-0.252
CS(=O)(=O)C=C(O)CS	CS(=O)(=O)CC(=O)CS	-0.190	-0.214
CC(O)=CSC(=O)CCC#N	CC(=O)CSC(=O)CCC#N	-0.430	-0.422
CC(=O)CSC(O)=CCC#N	CC(=O)CSC(=O)CCC#N	-0.653	-0.680
C=C(O)CSC(O)=CCC#N	CC(=O)CSC(=O)CCC#N	-1.187	-1.251
C=C(O)CSC(=O)CCC#N	CC(=O)CSC(=O)CCC#N	-0.425	-0.469